Proton affinities, computed (isolated molecules, 298.15 K, ±1.8 kJ/mol)

NCC(Cl)CS

{"ion_formed": "[NH3+]CC(Cl)CS", "atom": "N", "proton_affinity_kj_per_mol": 898.9}

C=CC(CO)CO

{"ion_formed": "C=CC(CO)C[OH2+]", "atom": "O", "proton_affinity_kj_per_mol": 857.5}